**Calculated geometry of COC(=O)COC(=O)[C@H](O)OC, C6H10O6 (isolated molecules, Å, at the energy minimum)**

Rotational constants (GHz): 2.754, 0.401, 0.381

22
COC(=O)COC(=O)[C@H](O)OC C6H10O6
C -2.42 0.61 3.73
O -2.39 0.91 2.33
C -1.53 0.17 1.62
O -0.82 -0.69 2.07
C -1.61 0.56 0.16
O -0.65 -0.16 -0.60
C 0.61 0.25 -0.45
O 0.95 1.19 0.23
C 1.58 -0.57 -1.27
O 2.87 -0.38 -0.80
O 1.40 -0.13 -2.58
C 2.13 -0.90 -3.52
H -3.16 1.27 4.16
H -2.69 -0.43 3.88
H -1.44 0.78 4.17
H -1.45 1.63 0.06
H -2.58 0.30 -0.24
H 1.36 -1.64 -1.19
H 2.91 0.51 -0.44
H 3.20 -0.84 -3.32
H 1.92 -0.49 -4.50
H 1.81 -1.95 -3.48